**Proton affinities, computed (isolated molecules, 298.15 K, ±0.02 eV)**

**NCCC=NCC(=O)O**

ion formed,atom,proton affinity (eV)
[NH3+]CCC=NCC(=O)O,N,10.196
NCCC=[NH+]CC(=O)O,N,10.080

**C#CC1CCCC(NC(C)=O)O1**

ion formed,atom,proton affinity (eV)
C#CC1CCCC(NC(C)=[OH+])O1,O,9.553

**CON1CCN(OC(C)=O)CC1**

ion formed,atom,proton affinity (eV)
CON1CC[NH+](OC(C)=O)CC1,N,9.672
CO[NH+]1CCN(OC(C)=O)CC1,N,9.474
CON1CCN(OC(C)=[OH+])CC1,O,9.175

**CP(C)CC(=O)NCCCl**

ion formed,atom,proton affinity (eV)
C[PH+](C)CC(=O)NCCCl,P,9.988
CP(C)CC(=[OH+])NCCCl,O,9.426

**C#CCOC(=O)C(N)NC(C)=O**

ion formed,atom,proton affinity (eV)
C#CCOC(=O)C([NH3+])NC(C)=O,N,9.681
C#CCOC(=O)C(N)NC(C)=[OH+],O,9.662

**CP(C)c1[nH]ncc1Cl**

ion formed,atom,proton affinity (eV)
C[PH+](C)c1[nH]ncc1Cl,P,9.455
CP(C)c1[nH][nH+]cc1Cl,N,9.242

**C=Cc1ccnc([N+](=O)[O-])c1**

ion formed,atom,proton affinity (eV)
C=Cc1cc[nH+]c([N+](=O)[O-])c1,N,9.271

**CCOc1ncsc1F**

ion formed,atom,proton affinity (eV)
CCOc1[nH+]csc1F,N,9.262
CC[OH+]c1ncsc1F,O,8.025

**O=C(COc1ccccc1)C(O)c1cccs1**

ion formed,atom,proton affinity (eV)
OC(C(=[OH+])COc1ccccc1)c1cccs1,O,8.716
O=C(C[OH+]c1ccccc1)C(O)c1cccs1,O,8.600
O=C(COc1ccccc1)C([OH2+])c1cccs1,O,8.557